Computed heats of reaction (isolated molecules, 298.15 K, ±0.6 kcal/mol)

reaction	type	reaction enthalpy (kcal/mol)
COC(C)CSC + hydrogen peroxide, OO = COC(C)CS(C)=O + water, O	oxidation of the sulfur atom with hydrogen peroxide	-53.0
COCC(C)N(C)C + methane, C = ethane, CC + COCCN(C)C	exchange of groups with methane	3.6
COCC(C)NC(C)=O + methane, C = ethane, CC + COCC(C)NC=O	exchange of groups with methane	8.7
COCC(C)OC + chlorine, ClCl = COCC(CCl)OC + hydrogen chloride, Cl	chlorination of a saturated carbon	-27.9
COCC(C)S + methane, C = CC(C)S + dimethyl ether, COC	exchange of groups with methane	6.1
CSC(C)C + hydrogen peroxide, OO = CC(C)S(C)=O + water, O	oxidation of the sulfur atom with hydrogen peroxide	-52.6